# Conformers (computed, gas phase, atoms numbered as in the SMILES, hydrogens last, ±0.1 kcal/mol)

## C#CCOC(=O)[C@H](N)[N+](=O)[O-]

conformer	shape	energy above the lowest (kcal/mol)
1	C2-C3-O4-C5 -179°; C3-O4-C5-O6 2°; O4-C5-C7-N8 -131°; C5-C7-N8-H16 -50°; C5-C7-N9-O10 138°	0.00
2	C2-C3-O4-C5 -81°; C3-O4-C5-O6 1°; O4-C5-C7-N8 -131°; C5-C7-N8-H16 -172°; C5-C7-N9-O10 137°	0.05
3	C2-C3-O4-C5 79°; C3-O4-C5-O6 3°; O4-C5-C7-N8 -130°; C5-C7-N8-H16 -173°; C5-C7-N9-O10 -48°	0.31
4	C2-C3-O4-C5 180°; C3-O4-C5-O6 -2°; O4-C5-C7-N8 59°; C5-C7-N8-H16 -58°; C5-C7-N9-O10 -43°	0.55
5	C2-C3-O4-C5 -178°; C3-O4-C5-O6 3°; O4-C5-C7-N8 -170°; C5-C7-N8-H16 -47°; C5-C7-N9-O10 -116°	1.41

## FC(F)(F)CNCS

conformer	shape	energy above the lowest (kcal/mol)
1	F1-C2-C5-N6 -64°; C2-C5-N6-C7 172°; C5-N6-C7-S8 59°; N6-C7-S8-H14 73°	0.00
2	F1-C2-C5-N6 -64°; C2-C5-N6-C7 170°; C5-N6-C7-S8 63°; N6-C7-S8-H14 -79°	0.06
3	F1-C2-C5-N6 -178°; C2-C5-N6-C7 93°; C5-N6-C7-S8 61°; N6-C7-S8-H14 72°	0.23
4	F1-C2-C5-N6 -60°; C2-C5-N6-C7 86°; C5-N6-C7-S8 59°; N6-C7-S8-H14 -86°	0.48
5	F1-C2-C5-N6 -52°; C2-C5-N6-C7 -67°; C5-N6-C7-S8 -175°; N6-C7-S8-H14 59°	1.10

## CC(C)/C(=C/C(F)(F)F)c1snnc1C(=O)O

conformer	shape	energy above the lowest (kcal/mol)
1	C1-C2-C4-C5 126°; C4-C5-C6-F7 -79°; C2-C4-C10-S11 -86°; N13-C14-C15-O16 -180°; C14-C15-O17-H26 0°; hydrogen bond O17-H···N13 2.08 Å	0.00
2	C1-C2-C4-C5 -106°; C4-C5-C6-F7 -81°; C2-C4-C10-S11 -103°; N13-C14-C15-O16 178°; C14-C15-O17-H26 -180°	0.46
3	C1-C2-C4-C5 133°; C4-C5-C6-F7 -2°; C2-C4-C10-S11 -81°; N13-C14-C15-O16 174°; C14-C15-O17-H26 -180°	1.39
4	C1-C2-C4-C5 -177°; C4-C5-C6-F7 83°; C2-C4-C10-S11 100°; N13-C14-C15-O16 -177°; C14-C15-O17-H26 0°; hydrogen bond O17-H···N13 2.09 Å	1.73

## CC(C)/C(=C\C(F)(F)F)c1snnc1C(=O)O

conformer	shape	energy above the lowest (kcal/mol)
1	C1-C2-C4-C5 -133°; C4-C5-C6-F7 -175°; C2-C4-C10-S11 83°; N13-C14-C15-O16 -179°; C14-C15-O17-H26 -1°; hydrogen bond O17-H···N13 2.08 Å	0.00
2	C1-C2-C4-C5 -85°; C4-C5-C6-F7 45°; C2-C4-C10-S11 -112°; N13-C14-C15-O16 -179°; C14-C15-O17-H26 0°; hydrogen bond O17-H···N13 2.09 Å	2.07
3	C1-C2-C4-C5 -99°; C4-C5-C6-F7 173°; C2-C4-C10-S11 -75°; N13-C14-C15-O16 -12°; C14-C15-O17-H26 179°	2.74

## CC(=O)N1CC[C@H]2C[C@H]([N+](=O)[O-])[C@@H](C(=O)OCCO)CC[C@@]21C

conformer	shape	energy above the lowest (kcal/mol)
1	C1-C2-N4-C5 9°; C8-C9-N10-O11 -22°; C9-C13-C14-O15 59°; C13-C14-O16-C17 176°; C14-O16-C17-C18 -79°; hydrogen bond O19-H···O12 2.17 Å	0.00
2	C1-C2-N4-C5 5°; C8-C9-N10-O11 80°; C9-C13-C14-O15 34°; C13-C14-O16-C17 -178°; C14-O16-C17-C18 178°	1.04
3	C1-C2-N4-C5 5°; C8-C9-N10-O11 82°; C9-C13-C14-O15 -150°; C13-C14-O16-C17 -175°; C14-O16-C17-C18 -76°; hydrogen bond O19-H···O15 1.91 Å	1.10
4	C1-C2-N4-C5 10°; C8-C9-N10-O11 179°; C9-C13-C14-O15 43°; C13-C14-O16-C17 -176°; C14-O16-C17-C18 -68°; hydrogen bond O19-H···O15 1.95 Å	1.21
5	C1-C2-N4-C5 5°; C8-C9-N10-O11 80°; C9-C13-C14-O15 36°; C13-C14-O16-C17 -177°; C14-O16-C17-C18 -177°	2.32

## O=CCc1cccc(OC(F)(F)F)c1

conformer	shape	energy above the lowest (kcal/mol)
1	O1-C2-C3-C4 123°; C2-C3-C4-C5 102°; C7-C8-O9-C10 -89°; C8-O9-C10-F11 -59°	0.00
2	O1-C2-C3-C4 -121°; C2-C3-C4-C5 75°; C7-C8-O9-C10 -179°; C8-O9-C10-F11 -62°	0.19
3	O1-C2-C3-C4 126°; C2-C3-C4-C5 -85°; C7-C8-O9-C10 -8°; C8-O9-C10-F11 -176°	0.20
4	O1-C2-C3-C4 -123°; C2-C3-C4-C5 -102°; C7-C8-O9-C10 -1°; C8-O9-C10-F11 61°	0.28
5	O1-C2-C3-C4 -124°; C2-C3-C4-C5 -101°; C7-C8-O9-C10 180°; C8-O9-C10-F11 -60°	0.28